Enthalpies of isomers of C6H9NO3 (calculated, isolated molecules, 298.15 K, from a machine-learned potential, ±0.8 kJ/mol)

isomer                        enthalpy above the lowest of these (kJ/mol)
NC[C@@H]1C[C@@H](C=O)C(=O)O1  0
NC[C@@H]1C[C@H](C=O)C(=O)O1   1